Conformers, calculated (isolated molecules, atoms numbered as in the SMILES, hydrogens last, ±0.1 kcal/mol)

C=CCCC(=O)COC

| conformer | shape | ΔE (kcal/mol) |
| --- | --- | --- |
| 1 | C1-C2-C3-C4 116°; C2-C3-C4-C5 70°; C3-C4-C5-O6 5°; C4-C5-C7-O8 -11°; C5-C7-O8-C9 179° | 0.00 |
| 2 | C1-C2-C3-C4 -118°; C2-C3-C4-C5 -178°; C3-C4-C5-O6 1°; C4-C5-C7-O8 -8°; C5-C7-O8-C9 179° | 0.09 |
| 3 | C1-C2-C3-C4 123°; C2-C3-C4-C5 -58°; C3-C4-C5-O6 116°; C4-C5-C7-O8 -28°; C5-C7-O8-C9 177° | 0.55 |
| 4 | C1-C2-C3-C4 108°; C2-C3-C4-C5 -75°; C3-C4-C5-O6 -26°; C4-C5-C7-O8 -39°; C5-C7-O8-C9 -70° | 0.68 |
| 5 | C1-C2-C3-C4 114°; C2-C3-C4-C5 66°; C3-C4-C5-O6 17°; C4-C5-C7-O8 -177°; C5-C7-O8-C9 73° | 1.00 |

c1cc2cc(CCC[C@H]3CCCS3)ccc2cn1

| conformer | shape | ΔE (kcal/mol) |
| --- | --- | --- |
| 1 | C4-C5-C6-C7 115°; C5-C6-C7-C8 -56°; C6-C7-C8-C9 -57°; C7-C8-C9-C10 -176° | 0.00 |
| 2 | C4-C5-C6-C7 113°; C5-C6-C7-C8 -60°; C6-C7-C8-C9 -178°; C7-C8-C9-C10 -180° | 0.17 |
| 3 | C4-C5-C6-C7 -93°; C5-C6-C7-C8 -175°; C6-C7-C8-C9 -55°; C7-C8-C9-C10 -175° | 0.63 |
| 4 | C4-C5-C6-C7 -63°; C5-C6-C7-C8 -57°; C6-C7-C8-C9 -58°; C7-C8-C9-C10 -176° | 0.65 |
| 5 | C4-C5-C6-C7 -71°; C5-C6-C7-C8 -61°; C6-C7-C8-C9 -179°; C7-C8-C9-C10 -180° | 0.68 |

C=C[C@H]1CC[C@H](S(N)(=O)=O)C[C@H]1N(C(N)=O)C(=O)c1nccs1

| conformer | shape | ΔE (kcal/mol) |
| --- | --- | --- |
| 1 | C1-C2-C3-C4 125°; C5-C6-S7-N8 175°; C6-S7-N8-H33 -112°; C11-C12-N13-C14 74°; C12-N13-C14-N15 169°; hydrogen bond N15-H···O18 1.82 Å | 0.00 |
| 2 | C1-C2-C3-C4 125°; C5-C6-S7-N8 -62°; C6-S7-N8-H33 -119°; C11-C12-N13-C14 73°; C12-N13-C14-N15 170°; C2 on C3 equatorial; S7 on C6 equatorial; N13 on C12 axial; hydrogen bond N15-H···O18 1.83 Å | 0.29 |
| 3 | C1-C2-C3-C4 125°; C5-C6-S7-N8 175°; C6-S7-N8-H33 124°; C11-C12-N13-C14 59°; C12-N13-C14-N15 -169°; hydrogen bond N15-H···O18 1.81 Å | 0.59 |
| 4 | C1-C2-C3-C4 127°; C5-C6-S7-N8 172°; C6-S7-N8-H33 -114°; C11-C12-N13-C14 52°; C12-N13-C14-N15 178°; hydrogen bond N15-H···O18 1.82 Å | 0.85 |
| 5 | C1-C2-C3-C4 -8°; C5-C6-S7-N8 176°; C6-S7-N8-H33 123°; C11-C12-N13-C14 -118°; C12-N13-C14-N15 147°; hydrogen bond N15-H···N20 1.90 Å | 4.99 |

C=C[C@H]1CC[C@H](S(N)(=O)=O)C[C@@H]1N(C(N)=O)C(=O)c1nccs1

| conformer | shape | ΔE (kcal/mol) |
| --- | --- | --- |
| 1 | C1-C2-C3-C4 123°; C5-C6-S7-N8 175°; C6-S7-N8-H33 -119°; C11-C12-N13-C14 -66°; C12-N13-C14-N15 -178°; C2 on C3 equatorial; S7 on C6 equatorial; N13 on C12 equatorial; hydrogen bond N15-H···O18 1.81 Å | 0.00 |
| 2 | C1-C2-C3-C4 -96°; C5-C6-S7-N8 61°; C6-S7-N8-H33 -115°; C11-C12-N13-C14 -75°; C12-N13-C14-N15 -166°; C2 on C3 equatorial; S7 on C6 equatorial; N13 on C12 equatorial; hydrogen bond N15-H···O18 1.82 Å | 0.69 |
| 3 | C1-C2-C3-C4 125°; C5-C6-S7-N8 63°; C6-S7-N8-H33 -118°; C11-C12-N13-C14 138°; C12-N13-C14-N15 175°; C2 on C3 equatorial; S7 on C6 equatorial; N13 on C12 equatorial; hydrogen bond N15-H···N20 1.85 Å | 3.90 |
| 4 | C1-C2-C3-C4 -3°; C5-C6-S7-N8 -62°; C6-S7-N8-H33 118°; C11-C12-N13-C14 134°; C12-N13-C14-N15 -53°; C2 on C3 equatorial; S7 on C6 equatorial; N13 on C12 equatorial | 4.28 |
| 5 | C1-C2-C3-C4 116°; C5-C6-S7-N8 63°; C6-S7-N8-H33 117°; C11-C12-N13-C14 -80°; C12-N13-C14-N15 -141°; C2 on C3 equatorial; S7 on C6 equatorial; N13 on C12 equatorial | 4.37 |